**Reaction energies, computed (isolated molecules, 298.15 K, ±0.03 eV)**

reaction: type | reaction enthalpy (eV) | ΔG (eV)
- CC(C)Oc1ccc[nH]1 + nitric acid, O[N+](=O)[O-] ⇌ CC(C)Oc1cc([N+](=O)[O-])c[nH]1 + water, O: nitration of the aromatic ring with nitric acid | -1.393 | -1.330
- CC(C)Oc1ccc[nH]1 + nitric acid, O[N+](=O)[O-] ⇌ CC(C)Oc1[nH]ccc1[N+](=O)[O-] + water, O: nitration of the aromatic ring with nitric acid | -1.327 | -1.254
- CC(C)Oc1ccc[nH]1 + chlorine, ClCl ⇌ CC(CCl)Oc1ccc[nH]1 + hydrogen chloride, Cl: chlorination of a saturated carbon | -1.202 | -1.176
- CC(C)Oc1ccc[nH]1 + chlorine, ClCl ⇌ CC(C)Oc1[nH]ccc1Cl + hydrogen chloride, Cl: chlorination of the aromatic ring | -1.158 | -1.138
- CC(C)Oc1ccc[nH]1 + methane, C ⇌ ethane, CC + CCOc1ccc[nH]1: exchange of groups with methane | 0.261 | 0.210
- CC(C)Oc1ccc[nH]1 + chlorine, ClCl ⇌ CC(C)Oc1ccc(Cl)[nH]1 + hydrogen chloride, Cl: chlorination of the aromatic ring | -1.168 | -1.148
- CC(C)Oc1ccc[nH]1 + chlorine, ClCl ⇌ CC(C)(Cl)Oc1ccc[nH]1 + hydrogen chloride, Cl: chlorination of a saturated carbon | -1.455 | -1.404